A distorted molecule: calculated positions (Å), displacements from the relaxed shape (Å), forces (eV/Å, ±0.009) and work on the way back, half of force times distance (eV); atoms in the order of the SMILES, hydrogens last

**NC(=O)c1cccc(C(F)(F)F)c1**

atom	x (Å)	y (Å)	z (Å)	dx (Å)	dy (Å)	dz (Å)	Fx (eV/Å)	Fy (eV/Å)	Fz (eV/Å)	work (eV)
N1	-1.797	-2.020	1.584	0.034	-0.041	0.098	-8.091	0.401	-11.510	0.710
C2	-0.755	-1.465	1.821	-0.143	0.036	-0.046	11.458	1.660	5.858	0.924
O3	-0.182	-1.836	2.902	-0.063	-0.073	-0.045	-0.299	1.406	-1.055	0.018
C4	0.096	-0.563	0.905	0.017	0.039	0.017	-4.940	-2.631	1.046	0.084
C5	1.426	-0.523	0.964	-0.029	-0.090	-0.065	0.551	-0.169	3.206	0.105
C6	1.970	0.382	0.134	-0.182	-0.001	-0.016	9.502	-0.583	1.604	0.877
C7	1.463	1.007	-0.916	-0.018	-0.039	-0.045	-3.023	-0.851	0.658	-0.029
C8	0.084	0.776	-0.957	-0.023	-0.110	0.045	-1.265	4.405	-4.322	0.325
C9	-0.729	1.670	-2.112	-0.091	0.025	-0.052	1.907	-3.545	5.056	0.263
F10	0.119	1.802	-3.048	-0.006	-0.095	0.079	1.118	0.887	-3.076	0.167
F11	-1.104	2.830	-1.653	-0.029	0.003	-0.049	-0.389	1.262	0.172	-0.003
F12	-1.787	0.997	-2.470	-0.072	0.022	0.017	-1.290	-0.376	-1.056	-0.033
C13	-0.624	0.068	-0.073	-0.026	0.002	0.055	4.487	0.299	0.488	0.045
H14	-2.104	-1.977	0.449	-0.012	0.019	-0.070	0.636	-0.184	4.227	0.154
H15	-2.244	-2.689	2.046	0.000	-0.024	-0.046	-1.561	-3.088	2.835	0.028
H16	1.944	-0.931	1.857	-0.011	0.018	0.021	-0.351	0.037	-1.076	0.009
H17	3.333	0.420	0.389	0.112	-0.084	0.133	-4.137	0.286	-1.147	0.320
H18	2.021	1.549	-1.583	0.004	-0.132	-0.023	0.888	1.309	-1.377	0.069
H19	-1.567	-0.119	-0.216	0.103	-0.098	0.017	-5.201	-0.523	-0.531	0.247

Sum of the work: 4.278 eV. Energy above the relaxed shape: 4.590 eV